**Conformers of CC(C)(C)c1n[nH]cc1S[C@@H]1COCc2c[nH]nc21, calculated (isolated molecules, atoms numbered as in the SMILES, hydrogens last, from a machine-learned potential, ±0.1 kcal/mol)**

conformer: shape | ΔE (kcal/mol)
1: C1-C2-C5-N6 -2°; C8-C9-S10-C11 67°; C9-S10-C11-C12 64° | 0.00
2: C1-C2-C5-N6 -5°; C8-C9-S10-C11 89°; C9-S10-C11-C12 -81° | 0.58
3: C1-C2-C5-N6 119°; C8-C9-S10-C11 69°; C9-S10-C11-C12 173° | 0.66
4: C1-C2-C5-N6 2°; C8-C9-S10-C11 -84°; C9-S10-C11-C12 -156° | 1.00
5: C1-C2-C5-N6 120°; C8-C9-S10-C11 -68°; C9-S10-C11-C12 -66° | 1.06